**Deprotonation enthalpies, calculated (isolated molecules, 298.15 K, machine-learned potential, ±1.9 kJ/mol)**

CC(O)=Cc1ccco1

ion formed	atom	deprotonation enthalpy (kJ/mol)
CC([O-])=Cc1ccco1	O	1449.4

CC(S)CCC(C)(C)C

ion formed	atom	deprotonation enthalpy (kJ/mol)
CC([S-])CCC(C)(C)C	S	1469.7

CC(=O)C(O)C(N)=O

ion formed	atom	deprotonation enthalpy (kJ/mol)
CC(=O)[C-](O)C(N)=O	C	1433.5
CC(=O)C(O)C([NH-])=O	N	1453.9
[CH2-]C(=O)C(O)C(N)=O	C	1475.4
CC(=O)C([O-])C(N)=O	O	1484.6

Sc1ccc(Br)s1

ion formed	atom	deprotonation enthalpy (kJ/mol)
[S-]c1ccc(Br)s1	S	1379.3

CC(C)(CN)CO

ion formed	atom	deprotonation enthalpy (kJ/mol)
CC(C)(CN)C[O-]	O	1547.5